Computed vibrations of C=C[C@@H]1CCCCNC1, C8H15N (isolated molecules, harmonic):

Frequencies (harmonic, cm-1): 72, 86, 172, 253, 285, 297, 319, 378, 403, 463, 509, 610, 690, 752, 799, 823, 872, 884, 930, 932, 945, 986, 1018, 1032, 1052, 1060, 1103, 1161, 1169, 1200, 1226, 1244, 1272, 1293, 1300, 1315, 1346, 1353, 1371, 1386, 1396, 1401, 1427, 1464, 1480, 1484, 1494, 1497, 1504, 1510, 1690, 2936, 2966, 3020, 3023, 3026, 3033, 3068, 3072, 3072, 3078, 3080, 3136, 3144, 3230, 3559
Zero-point energy: 6.023 eV
Entropy at 298.15 K (vibrations below 60 cm^-1 counted as 60): 385.6 J/(mol K)
Rotational constants (GHz): 3.019, 1.105, 0.906